Bond dissociation enthalpies, computed (gas phase, 298.15 K, some bonds left out, ±0.4 kcal/mol)

N#CCCCOC=O

bond: radicals formed | bond dissociation enthalpy (kcal/mol)
C-C: [C]#N + [CH2]CCOC=O | 121.1
C-H: N#CC[CH]COC=O + hydrogen atom ([H]) | 101.4
C-O: N#CCCC[O] + formyl radical ([CH]=O) | 99.7
C-H: N#CCCCO[C]=O + hydrogen atom ([H]) | 99.3
C-H: N#CCC[CH]OC=O + hydrogen atom ([H]) | 98.8
C-H: N#C[CH]CCOC=O + hydrogen atom ([H]) | 93.8
C-O: [CH2]CCC#N + [O]C=O | 92.1
C-C: [CH2]CC#N + [CH2]OC=O | 90.9
C-C: [CH2]C#N + [CH2]COC=O | 84.1

CC(=O)OC=CO

C-H: CC(=O)O[C]=CO + hydrogen atom ([H]) | 115.3
C-O: [CH]=COC(C)=O + hydroxyl radical ([OH]) | 111.0
C-H: CC(=O)OC=[C]O + hydrogen atom ([H]) | 110.0
C-O: CC([O])=O + [CH]=CO | 100.6
C-H: [CH2]C(=O)OC=CO + hydrogen atom ([H]) | 98.2
C-C: methyl radical ([CH3]) + O=[C]OC=CO | 95.1
O-H: CC(=O)OC=C[O] + hydrogen atom ([H]) | 81.7
C-O: acetyl radical (C[C]=O) + [O]C=CO | 64.3

O=NC(O)C[SiH3]

C-H: O=NC(O)[CH][SiH3] + hydrogen atom ([H]) | 97.5
Si-H: O=NC(O)C[SiH2] + hydrogen atom ([H]) | 92.8
C-Si: [CH2]C(O)N=O + [SiH3] | 86.4
C-O: O=N[CH]C[SiH3] + hydroxyl radical ([OH]) | 68.8
C-H: O=N[C](O)C[SiH3] + hydrogen atom ([H]) | 65.7
C-C: O=N[CH]O + [CH2][SiH3] | 61.3
C-N: [N]=O + O[CH]C[SiH3] | 40.7

CC(C)(C)CC=CC#N

C-C: [CH]=CCC(C)(C)C + [C]#N | 133.9
C-H: CC(C)(C)C[C]=CC#N + hydrogen atom ([H]) | 109.2
C-H: CC(C)(C)CC=[C]C#N + hydrogen atom ([H]) | 107.2
C-C: [CH2]C(C)(C)C + [CH]=CC#N | 105.8
C-H: [CH2]C(C)(C)CC=CC#N + hydrogen atom ([H]) | 102.6
C-C: methyl radical ([CH3]) + C[C](C)CC=CC#N | 87.5
C-H: CC(C)(C)[CH]C=CC#N + hydrogen atom ([H]) | 86.6
C-C: tert-butyl radical (C[C](C)C) + [CH2]C=CC#N | 70.8

CC(C)(C)CCS

C-H: [CH2]C(C)(C)CCS + hydrogen atom ([H]) | 101.9
C-H: CC(C)(C)[CH]CS + hydrogen atom ([H]) | 98.3
C-H: CC(C)(C)C[CH]S + hydrogen atom ([H]) | 93.1
S-H: CC(C)(C)CC[S] + hydrogen atom ([H]) | 86.9
C-C: methyl radical ([CH3]) + C[C](C)CCS | 86.5
C-C: tert-butyl radical (C[C](C)C) + [CH2]CS | 85.0
C-C: [CH2]C(C)(C)C + [CH2]S | 83.0
C-S: [CH2]CC(C)(C)C + sulfanyl radical ([SH]) | 74.1

CS(=O)C(O)C=CCN

C-H: CS(=O)C(O)[C]=CCN + hydrogen atom ([H]) | 113.4
C-H: CS(=O)C(O)C=[C]CN + hydrogen atom ([H]) | 111.5
C-H: [CH2]S(=O)C(O)C=CCN + hydrogen atom ([H]) | 104.5
N-H: CS(=O)C(O)C=CC[NH] + hydrogen atom ([H]) | 103.7
C-C: CS(=O)[CH]O + [CH]=CCN | 100.1
C-C: [CH]=CC(O)S(C)=O + [CH2]N | 97.6
C-O: CS(=O)[CH]C=CCN + hydroxyl radical ([OH]) | 86.8
C-H: CS(=O)[C](O)C=CCN + hydrogen atom ([H]) | 83.6
C-H: CS(=O)C(O)C=C[CH]N + hydrogen atom ([H]) | 78.9
C-N: [CH2]C=CC(O)S(C)=O + amino radical ([NH2]) | 73.1
C-S: methyl radical ([CH3]) + NCC=CC(O)[S]=O | 59.6
C-S: C[S]=O + NCC=C[CH]O | 36.3

ON=Cc1cncnc1

C-C: [CH]=NO + [c]1cncnc1 | 112.5
C-H: ON=Cc1cn[c]nc1 + hydrogen atom ([H]) | 109.4
C-H: ON=Cc1[c]ncnc1 + hydrogen atom ([H]) | 107.8
O-H: [O]N=Cc1cncnc1 + hydrogen atom ([H]) | 83.7
N-O: hydroxyl radical ([OH]) + [N]=Cc1cncnc1 | 63.6

C=CCC1=CC1

C-H: [CH]=CCC1=CC1 + hydrogen atom ([H]) | 111.2
C-H: C=CCC1=[C]C1 + hydrogen atom ([H]) | 108.4
C-H: C=[C]CC1=CC1 + hydrogen atom ([H]) | 108.3
C-H: C=CCC1=C[CH]1 + hydrogen atom ([H]) | 99.2
C-C: allyl radical ([CH2]C=C) + [C]1=CC1 | 86.5
C-C: vinyl radical ([CH]=C) + [CH2]C1=CC1 | 84.4
C-H: C=C[CH]C1=CC1 + hydrogen atom ([H]) | 75.6